Geometry and vibrations of COC[C@H]1C(=O)NC(=O)[C@H]1c1ccc(Cl)cc1, C12H12ClNO3 (calculated, gas phase, Å, at the energy minimum)

Harmonic vibrations (cm^-1): 32, 41, 55, 68, 114, 136, 140, 156, 174, 228, 232, 289, 300, 328, 351, 404, 416, 451, 492, 517, 555, 630, 635, 644, 652, 688, 729, 741, 786, 816, 840, 843, 884, 932, 951, 965, 982, 1008, 1037, 1066, 1108, 1122, 1127, 1169, 1186, 1195, 1203, 1218, 1224, 1233, 1271, 1293, 1310, 1332, 1339, 1354, 1372, 1381, 1416, 1440, 1480, 1501, 1508, 1522, 1534, 1620, 1648, 1802, 1844, 2998, 3005, 3033, 3045, 3066, 3102, 3146, 3170, 3206, 3213, 3224, 3627
Zero-point energy: 141.4 kcal/mol
Entropy at 298.15 K (vibrations below 60 cm^-1 counted as 60): 525.0 J/(mol K)
Rotational constants (GHz): 0.883, 0.239, 0.223

29
COC[C@H]1C(=O)NC(=O)[C@H]1c1ccc(Cl)cc1 C12H12ClNO3
C 0.9190 -1.9470 1.8944
O -0.0995 -1.0170 1.5953
C -0.9180 -1.4580 0.5371
C -1.8613 -0.3201 0.1922
C -2.6110 0.0725 1.4578
O -3.4522 -0.5687 2.0333
N -2.1201 1.2987 1.8599
C -1.1455 1.8283 1.0302
O -0.4904 2.8081 1.2721
C -1.1455 0.9821 -0.2367
C 0.1780 0.8243 -0.9329
C 0.1838 0.5501 -2.3002
C 1.3714 0.3362 -2.9891
C 2.5701 0.4059 -2.2941
Cl 4.0602 0.1444 -3.1359
C 2.5929 0.6897 -0.9353
C 1.3966 0.8974 -0.2596
H 1.4877 -1.5455 2.7276
H 1.5816 -2.0859 1.0352
H 0.4949 -2.9132 2.1789
H -0.3098 -1.7176 -0.3367
H -1.4976 -2.3362 0.8397
H -2.5741 -0.6694 -0.5529
H -2.3639 1.7178 2.7425
H -1.8184 1.5180 -0.9133
H -0.7536 0.5035 -2.8404
H 1.3711 0.1249 -4.0480
H 3.5377 0.7516 -0.4157
H 1.4162 1.1248 0.7950